Calculated isomers (gas phase, 298.15 K)

**C8H7N5O3 (±3 kJ/mol)**

| isomer | relative enthalpy (kJ/mol) |
| --- | --- |
| O=C(Nc1conn1)c1cc(NO)ccn1 | 211 |
| CC(=O)c1cc(C(=O)Oc2nc[nH]n2)n[nH]1 | 0 |
| OCc1c(O)c(/C=N/O)nc2nnncc12 | 271 |
| COC(=O)c1onnc1Cc1ccnnn1 | 297 |

**C9H12O (±0.8 kJ/mol)**

| isomer | relative enthalpy (kJ/mol) |
| --- | --- |
| C=CC[C@@H]1C=C[C@@H](O)C=C1 | 0 |
| C=CC[C@@H]1C=C[C@H](O)C=C1 | 1 |

**C7H14ClN3O3S (±1 kJ/mol)**

| isomer | relative enthalpy (kJ/mol) |
| --- | --- |
| CN(C)[C@H]1C[C@@](Cl)(C(N)=O)[C@H]1S(N)(=O)=O | 0 |
| CN(C)[C@H]1C[C@@](Cl)(C(N)=O)[C@@H]1S(N)(=O)=O | 5 |
| CN(C)[C@H]1C[C@](Cl)(C(N)=O)[C@H]1S(N)(=O)=O | 14 |
| CN(C)[C@H]1C[C@](Cl)(C(N)=O)[C@@H]1S(N)(=O)=O | 1 |

**C3H9N3O2S (±1.7 kJ/mol)**

| isomer | relative enthalpy (kJ/mol) |
| --- | --- |
| C[S@](=O)NC(=O)NCN | 0 |
| NS(=O)(=O)C1CNNC1 | 102 |
| NN[C@H]1OCS[C@H]1NO | 277 |

**C10H11N3 (±2 kJ/mol)**

| isomer | relative enthalpy (kJ/mol) |
| --- | --- |
| NCc1nc(-c2ccccc2)c[nH]1 | 0 |
| Nc1c[nH]c(Cc2ccccc2)n1 | 2 |

**C8H11NO5 (±3 kJ/mol)**

| isomer | relative enthalpy (kJ/mol) |
| --- | --- |
| C=C[C@H](NC(C)=O)OC(=O)CC(=O)O | 0 |
| CC(=O)CCC(=O)O/N=C\OC(C)=O | 174 |
| C=C[C@H](OC/C=C\OC(C)=O)[N+](=O)[O-] | 445 |

**C9H11N3O (±1 kJ/mol)**

| isomer | relative enthalpy (kJ/mol) |
| --- | --- |
| C/N=C(\Cc1ccncc1)C(N)=O | 0 |
| C/N=C(/Cc1ccncc1)C(N)=O | 22 |

**C8H15NO3S (±2 kJ/mol)**

| isomer | relative enthalpy (kJ/mol) |
| --- | --- |
| CCC[C@H](OC(C)=O)C(=O)NCS | 0 |
| CO[C@H](CSC)C(=O)NCC(C)=O | 95 |
| CC(=O)N1CCC(S(C)(=O)=O)CC1 | 55 |
| CS(=O)(=O)COC(=N)CC1CCC1 | 219 |
| CC(=O)[C@H]1CCC[C@@H](S(C)(=O)=O)N1 | 100 |